Geometry of CO[C@@]1(SC)CC[C@H](NN)[C@](CC2CCC2)(OC(F)(F)F)C1, C14H25F3N2O2S, computed (isolated molecules, Å, at the energy minimum):

Rotational constants (GHz): 0.293, 0.229, 0.184

47
CO[C@@]1(SC)CC[C@H](NN)[C@](CC2CCC2)(OC(F)(F)F)C1
C -1.0558 -3.2876 -0.0476
O -0.9240 -1.9767 0.4735
C 0.2985 -1.6795 1.1259
S 0.4830 -2.6671 2.6623
C -1.0488 -2.2366 3.5085
C 1.5229 -1.9920 0.2748
C 1.5366 -1.1205 -0.9750
C 1.5498 0.3772 -0.6734
N 2.8739 0.8440 -0.2748
N 3.2402 0.5088 1.0678
C 0.3687 0.7498 0.2583
C -0.9486 0.8506 -0.5180
C -0.9621 1.8354 -1.6824
C -0.6826 1.2022 -3.0757
C -2.2060 1.0848 -3.2961
C -2.4022 2.1294 -2.1772
O 0.7381 2.1128 0.6978
C 0.2227 2.6939 1.7768
F 0.7822 2.2639 2.9219
F -1.0970 2.5320 1.9205
F 0.4653 3.9982 1.6965
C 0.2496 -0.1895 1.4687
H -2.1051 -3.4076 -0.3025
H -0.7710 -4.0348 0.6944
H -0.4539 -3.4249 -0.9483
H -1.1667 -2.9502 4.3201
H -1.8887 -2.3293 2.8243
H -1.0116 -1.2323 3.9228
H 1.5300 -3.0490 0.0078
H 2.4077 -1.7937 0.8758
H 2.4153 -1.3415 -1.5797
H 0.6562 -1.3499 -1.5806
H 1.3833 0.9055 -1.6133
H 2.8885 1.8492 -0.3875
H 2.9775 1.2532 1.7055
H 4.2473 0.4305 1.0861
H -1.2074 -0.1508 -0.8599
H -1.7247 1.1282 0.1958
H -0.3710 2.7168 -1.4371
H -0.1007 0.2820 -3.1072
H -0.2344 1.9249 -3.7565
H -2.5799 0.1058 -3.0005
H -2.5909 1.3228 -4.2847
H -3.2086 1.9618 -1.4645
H -2.4873 3.1376 -2.5795
H -0.6854 0.0152 1.9914
H 1.0771 -0.0029 2.1446